## Reaction thermochemistry (calculated, gas phase, 298.15 K, machine-learned potential, ±3 kJ/mol)

| reaction | type | ΔH (kJ/mol) | Gibbs energy of reaction (kJ/mol) |
| --- | --- | --- | --- |
| Nc1nc(=O)[nH]cc1Cc1ccccc1 + ClCl (chlorine) -> Nc1nc(=O)[nH]c(Cl)c1Cc1ccccc1 + Cl (hydrogen chloride) | chlorination of the aromatic ring | -118.7 | -115.6 |
| Nc1nc(=O)[nH]cc1F + O[N+](=O)[O-] (nitric acid) -> Nc1nc(=O)[nH]c([N+](=O)[O-])c1F + O (water) | nitration of the aromatic ring with nitric acid | -85.5 | -79.6 |
| Nc1nc(=O)[nH]cc1O + O[N+](=O)[O-] (nitric acid) -> Nc1nc(=O)[nH]c([N+](=O)[O-])c1O + O (water) | nitration of the aromatic ring with nitric acid | -131.9 | -121.1 |
| Nc1nc(=O)[nH]cc1OC(F)(F)F + O[N+](=O)[O-] (nitric acid) -> Nc1nc(=O)[nH]c([N+](=O)[O-])c1OC(F)(F)F + O (water) | nitration of the aromatic ring with nitric acid | -78.3 | -69.2 |
| Nc1nc(=O)[nH]cc1[N+](=O)[O-] + 3 [H][H] (hydrogen) -> Nc1c[nH]c(=O)nc1N + 2 O (water) | reduction of the nitro group with hydrogen | -445.1 | -432.9 |
| C#CCNC(=O)NC#CC + C (methane) -> C#CCNC(=O)NC#C + CC (ethane) | exchange of groups with methane | 27.7 | 28.4 |
| C#CCNC(=O)NCC(C)=O + [H][H] (hydrogen) -> C=CCNC(=O)NCC(C)=O | hydrogenation of the C#C bond to C=C | -176.2 | -139.9 |
| C#CCNC(=O)NCF + ClCl (chlorine) -> C#CC(Cl)NC(=O)NCF + Cl (hydrogen chloride) | chlorination of a saturated carbon | -113.8 | -111.5 |
| C#CCNC(=O)NCOC + [H][H] (hydrogen) -> C=CCNC(=O)NCOC | hydrogenation of the C#C bond to C=C | -176.0 | -140.1 |
| C#CCNC(=O)NOC(C)=O + [H][H] (hydrogen) -> C=CCNC(=O)NOC(C)=O | hydrogenation of the C#C bond to C=C | -177.5 | -139.4 |
| C#CCNC(=O)NS(C)(=O)=O + O (water) -> C#CCNC(=O)O + CS(N)(=O)=O | hydrolysis of the C(=O)-N bond | -3.6 | -12.5 |
| C#CCNC(=O)Nc1ccco1 + C (methane) -> C#C (acetylene) + CCNC(=O)Nc1ccco1 | exchange of groups with methane | 16.2 | 18.2 |